**Computed heats of reaction (gas phase, 298.15 K, from a machine-learned potential, ±0.6 kcal/mol)**

reaction	type	ΔH (kcal/mol)	Gibbs energy of reaction (kcal/mol)
C[Si](C)(C)C(=CN)CCl + Cl (hydrogen chloride) ⇌ CC(=CN)[Si](C)(C)C + ClCl (chlorine)	reverse of the chlorination of a saturated carbon	30.4	29.4
CC(C(N)Cl)[Si](C)(C)C ⇌ CC(=CN)[Si](C)(C)C + Cl (hydrogen chloride)	reverse of the addition of hydrogen chloride to the C=C bond	12.2	0.8
CNC(=O)CC(C)=CO + O (water) ⇌ CC(=CO)CC(=O)O + CN (methylamine)	reverse of the condensation of the acid with methylamine	8.7	8.1
CC(Cl)(CO)CC(=O)O ⇌ CC(=CO)CC(=O)O + Cl (hydrogen chloride)	reverse of the addition of hydrogen chloride to the C=C bond	12.2	0.9
CC(=CO)N(C)CCl + Cl (hydrogen chloride) ⇌ CC(=CO)N(C)C + ClCl (chlorine)	reverse of the chlorination of a saturated carbon	32.9	32.2
CN(C)C(C)(Cl)CO ⇌ CC(=CO)N(C)C + Cl (hydrogen chloride)	reverse of the addition of hydrogen chloride to the C=C bond	14.2	3.0
CP(C)C1CC=CCC1(C)S(C)=O ⇌ CC(=CP(C)C)S(C)=O + C=CC=C (1,3-butadiene)	reverse of the Diels-Alder reaction with 1,3-butadiene	35.7	19.4
CP(C)CC(C)(Cl)S(C)=O ⇌ CC(=CP(C)C)S(C)=O + Cl (hydrogen chloride)	reverse of the addition of hydrogen chloride to the C=C bond	13.6	1.9
CS(=O)CC(C)(Cl)C(N)=O ⇌ CC(=CS(C)=O)C(N)=O + Cl (hydrogen chloride)	reverse of the addition of hydrogen chloride to the C=C bond	13.8	2.8
CS(=O)C=C(CCl)C(N)=O + Cl (hydrogen chloride) ⇌ CC(=CS(C)=O)C(N)=O + ClCl (chlorine)	reverse of the chlorination of a saturated carbon	26.5	25.8
CS(=O)C1CC=CCC1(C)CF ⇌ CC(=CS(C)=O)CF + C=CC=C (1,3-butadiene)	reverse of the Diels-Alder reaction with 1,3-butadiene	42.0	26.2
CC(=CS(=O)CCl)CF + Cl (hydrogen chloride) ⇌ CC(=CS(C)=O)CF + ClCl (chlorine)	reverse of the chlorination of a saturated carbon	25.5	24.9
CC(C(Cl)[N+](=O)[O-])S(C)=O ⇌ CC(=C[N+](=O)[O-])S(C)=O + Cl (hydrogen chloride)	reverse of the addition of hydrogen chloride to the C=C bond	9.9	-0.5
CC(C[N+](=O)[O-])S(C)=O ⇌ CC(=C[N+](=O)[O-])S(C)=O + [H][H] (hydrogen)	reverse of the hydrogenation of the C=C bond	30.7	22.6
CC(=O)C(C)=CCl + Br (hydrogen bromide) ⇌ CC(=O)C(C)=CBr + Cl (hydrogen chloride)	reverse of the exchange of bromine for chlorine	-1.1	-1.1
CC(=CBr)C(C)=NO + O (water) ⇌ CC(=O)C(C)=CBr + NO (hydroxylamine)	reverse of the oxime formation	10.9	9.2